# Enthalpies of isomers, computed (gas phase, 298.15 K)

## C13H18N2OS3 (±0.8 kcal/mol)

isomer: enthalpy above the lowest of these (kcal/mol)
c1cnc(SC[C@@]23SCCCC[C@@H]2COCS3)cn1: 0.0
c1cc2c(s1)CN(C[C@@]13CCOC[C@@H]1NCS3)CS2: 1.7

## C13H25F3N2O2S (±0.3 kcal/mol)

CC(C)(C)[C@@H]1CC[C@@H](C(F)(F)F)C[C@@](CN)(S(N)(=O)=O)C1: 0.0
CC(C)(C)[C@@H]1CC[C@@H](C(F)(F)F)C[C@](CN)(S(N)(=O)=O)C1: 1.7
CC(C)(C)[C@@H]1CC[C@H](C(F)(F)F)C[C@@](CN)(S(N)(=O)=O)C1: 3.0
CC(C)(C)[C@@H]1CC[C@H](C(F)(F)F)C[C@](CN)(S(N)(=O)=O)C1: 3.7

## C12H17N3O3 (±0.3 kcal/mol)

COC(=O)[C@@]1(Oc2c[nH]cn2)CC[C@@H]2NC[C@@H]2C1: 0.0
COC(=O)[C@@]1(Oc2c[nH]cn2)CC[C@H]2NC[C@H]2C1: 0.4
COC(=O)[C@@]1(Oc2c[nH]cn2)CC[C@@H]2NC[C@H]2C1: 6.3
COC(=O)[C@@]1(Oc2c[nH]cn2)CC[C@H]2NC[C@@H]2C1: 7.5